One bond to hydrogen stretched or pressed: calculated positions (Å) and forces (eV/Å, ±0.009); atoms in the order of the SMILES, hydrogens last

molecule              bond    relaxed length (Å)  length (Å)  force on H, away from its neighbour (eV/Å)  energy above the relaxed shape (eV)
CC#CCC(=O)/C=C(\O)CO  C1–H14  1.088               1.002       3.686                                       0.146

# CC#CCC(=O)/C=C(\O)CO

C1: at (-3.239, 0.108, -2.076); force (0.880, -2.703, 2.000)
C2: at (-1.788, -0.050, -2.066); force (0.086, -0.055, 0.026)
C3: at (-0.590, -0.187, -2.062); force (-0.008, 0.001, 0.005)
C4: at (0.860, -0.355, -2.050); force (-0.004, 0.010, -0.028)
C5: at (1.547, -0.132, -0.712); force (-0.053, -0.005, 0.025)
O6: at (2.778, 0.000, -0.721); force (0.036, 0.005, -0.009)
C7: at (0.777, -0.114, 0.504); force (0.003, -0.003, -0.014)
C8: at (1.411, 0.045, 1.696); force (0.021, 0.007, 0.010)
O9: at (2.721, 0.193, 1.812); force (-0.023, -0.002, 0.033)
C10: at (0.712, 0.078, 3.024); force (-0.015, -0.008, -0.018)
O11: at (-0.692, 0.083, 2.931); force (0.007, 0.001, 0.006)
H12: at (-3.612, 0.282, -1.068); force (0.011, -0.059, 0.040)
H13: at (-3.721, -0.787, -2.465); force (0.021, -0.050, 0.047)
H14: at (-3.510, 0.885, -2.648); force (-0.978, 2.860, -2.109)
H15: at (1.337, 0.316, -2.764); force (-0.002, -0.003, 0.004)
H16: at (1.122, -1.369, -2.361); force (0.000, -0.002, 0.001)
H17: at (-0.290, -0.248, 0.479); force (-0.002, 0.000, -0.008)
H18: at (3.079, 0.149, 0.886); force (0.012, -0.004, -0.021)
H19: at (0.989, -0.818, 3.577); force (0.006, -0.002, 0.005)
H20: at (1.096, 0.935, 3.583); force (0.003, 0.010, 0.006)
H21: at (-0.966, 0.920, 2.551); force (0.001, 0.000, -0.001)